## Isomers (calculated, isolated molecules, 298.15 K)

### C14H15F3N2O2S (±4 kJ/mol)

isomer: enthalpy above the lowest of these (kJ/mol)
Cc1cc(C(F)(F)F)c2c([C@@H](C)CS(N)(=O)=O)nccc2c1: 0.0
CC(C)(C)c1c(OC(F)(F)F)cccc1[C@@H](O)c1nncs1: 131.5
FC(F)(F)OCS[C@@H](COCn1cccn1)c1ccccc1: 135.0
C[C@@H](COC(F)(F)F)c1c(CO[C@@H]2CN2)ccc2scnc12: 135.1

### C8H9NO3 (±0.9 kJ/mol)

O=[N+]([O-])/C=C/C=C/C=C/[C@@H]1CO1: 0.0
O=[N+]([O-])/C=C/C=C\C=C\[C@@H]1CO1: 6.3
O=[N+]([O-])/C=C/C=C/C=C\[C@@H]1CO1: 7.0
O=[N+]([O-])\C=C/C=C/C=C/[C@@H]1CO1: 8.2